Calculated bonds broken and formed (gas phase, 298.15 K, bond dissociation enthalpies in kJ/mol, ±2 kJ/mol)

C=CCC(=O)CCC=O + Cl -> O=CCl + C=CCC(=O)CC; broken C-C in C=CCC(=O)CCC=O 357, Cl-H in Cl 431; formed C-Cl in O=CCl 347, C-H in C=CCC(=O)CC 425; ΔH 788 - 772 = 16 kJ/mol